**Calculated tautomeric equilibria (isolated molecules, 298.15 K, ±1.7 kJ/mol)**

| tautomer A | tautomer B | ΔH (A to B) (kJ/mol) | ΔG (A to B) (kJ/mol) | B at equilibrium (%) |
| --- | --- | --- | --- | --- |
| C#CN1CC(C(C)C)CC1=O | C#CN1CC(C(C)C)C=C1O | 100.6 | 100.2 | <1 |
| CC(=O)c1nc(N)co1 | C=C(O)c1nc(N)co1 | 31.2 | 35.2 | <1 |
| O=[N+]([O-])C1COOC1 | [O-][N+](O)=C1COOC1 | 53.9 | 52.1 | <1 |